## Enthalpies of isomers (calculated, isolated molecules, 298.15 K)

### C11H8N2O2 (±0.2 kcal/mol)

{"isomer": "N#Cc1ccc(CC(=O)/N=C\\C=O)cc1", "relative_enthalpy_kcal_per_mol": 1.3}
{"isomer": "N#Cc1ccc(CC(=O)/N=C/C=O)cc1", "relative_enthalpy_kcal_per_mol": 0.0}

### C12H21ClOS (±0.2 kcal/mol)

{"isomer": "CS[C@@]1(C(C)C)C[C@@H]2CCC[C@@H](O)[C@]21Cl", "relative_enthalpy_kcal_per_mol": 5.5}
{"isomer": "CS[C@@]1(C(C)C)C[C@@H]2CCC[C@@H](O)[C@@]21Cl", "relative_enthalpy_kcal_per_mol": 0.0}
{"isomer": "CS[C@@]1(C(C)C)C[C@@H]2CCC[C@H](O)[C@]21Cl", "relative_enthalpy_kcal_per_mol": 2.7}
{"isomer": "CS[C@@]1(C(C)C)C[C@@H]2CCC[C@H](O)[C@@]21Cl", "relative_enthalpy_kcal_per_mol": 3.4}

### C3H6N4 (±0.3 kcal/mol)

{"isomer": "Cn1ncc(N)n1", "relative_enthalpy_kcal_per_mol": 10.5}
{"isomer": "NCc1nnc[nH]1", "relative_enthalpy_kcal_per_mol": 2.5}
{"isomer": "CNc1ncn[nH]1", "relative_enthalpy_kcal_per_mol": 0.0}

### C18H22 (±0.8 kcal/mol)

{"isomer": "CC(C)(CCc1ccccc1)Cc1ccccc1", "relative_enthalpy_kcal_per_mol": 0.0}
{"isomer": "C[C@@H](CCCc1ccccc1)Cc1ccccc1", "relative_enthalpy_kcal_per_mol": 0.7}

### C11H16O (±0.5 kcal/mol)

{"isomer": "C=C/C=C\\O[C@@H](C=C)C1CCC1", "relative_enthalpy_kcal_per_mol": 0.0}
{"isomer": "C=CC/C=C\\O[C@@H](C=C)C1CC1", "relative_enthalpy_kcal_per_mol": 7.3}

### C3H6BNO2 (±0.17 kcal/mol)

{"isomer": "N=C/C=C\\B(O)O", "relative_enthalpy_kcal_per_mol": 0.0}
{"isomer": "N=C/C=C/B(O)O", "relative_enthalpy_kcal_per_mol": 2.3}

### C8H9NO3 (±0.5 kcal/mol)

{"isomer": "O=C(Cc1ccncc1)C(O)O", "relative_enthalpy_kcal_per_mol": 0.0}
{"isomer": "CC(=O)C[C@@H](O)/C=C/C(=O)C#N", "relative_enthalpy_kcal_per_mol": 20.6}
{"isomer": "O=C[C@@H](O)[C@@H](O)c1ccncc1", "relative_enthalpy_kcal_per_mol": 7.8}
{"isomer": "C#CC[C@@H](O)/C=C/C(=O)C(N)=O", "relative_enthalpy_kcal_per_mol": 38.6}
{"isomer": "NC(=O)/C=C/[C@@H](O)c1ccco1", "relative_enthalpy_kcal_per_mol": 12.2}

### C6H12BBrO2 (±0.2 kcal/mol)

{"isomer": "OB(O)[C@H]1CC[C@@H](Br)CC1", "relative_enthalpy_kcal_per_mol": 0.1}
{"isomer": "OB(O)[C@H]1CC[C@H](Br)CC1", "relative_enthalpy_kcal_per_mol": 0.0}